Calculated positions (Å), relaxed molecules. Atoms in no particular order

20
C7H8O5
H 0.517 -4.302 0.879
H 1.056 2.049 -1.040
C 0.790 4.052 0.726
O 0.306 -2.579 -0.147
C -0.484 -1.872 -0.962
C 0.203 2.678 0.768
C -0.238 -3.845 0.249
H 1.194 -0.596 -1.384
H 0.533 4.681 1.592
O 1.487 4.443 -0.178
O -0.541 2.470 1.847
H -0.437 -4.459 -0.624
H -0.874 1.544 1.774
H -0.323 -0.122 -2.160
C 0.115 -0.520 -1.247
O -1.533 -2.261 -1.400
C -0.163 0.447 -0.117
O -0.875 0.120 0.833
H -1.162 -3.694 0.801
C 0.430 1.768 -0.208

Bonds of each atom but hydrogen, with their lengths:
C3: C6 1.495, H9 1.101, O10 1.207
O4: C5 1.337, C7 1.434
C5: O4 1.337, C15 1.506, O16 1.201
C6: C3 1.495, O11 1.327, C20 1.354
C7: H1 1.084, O4 1.434, H12 1.086, H19 1.087
O10: C3 1.207
O11: C6 1.327, H13 0.987
C15: C5 1.506, H8 1.090, H14 1.088, C17 1.513
O16: C5 1.201
C17: C15 1.513, O18 1.231, C20 1.451
O18: C17 1.231
C20: H2 1.078, C6 1.354, C17 1.451

Double bonds: C3=O10, C5=O16, C6=C20, C17=O18

SMILES: COC(=O)CC(=O)/C=C(\O)C=O

Atoms in the order of the SMILES: C7, O4, C5, O16, C15, C17, O18, C20, C6, O11, C3, O10

28
C12H13NO2
N 3.948 0.290 -3.202
C -2.473 -0.545 1.586
C -2.747 -0.429 3.066
C -0.414 0.956 1.728
H 1.517 -0.223 -4.133
C 1.701 -0.199 -0.272
H 3.800 0.212 -0.556
H -2.907 -1.410 1.102
C -3.477 0.459 2.106
H -1.440 -1.408 -0.603
H -1.093 1.688 2.164
C -1.179 -0.116 1.006
C 0.418 -0.457 -2.290
C 1.548 -0.218 -3.056
H -4.517 0.252 1.909
O 4.992 0.506 -2.601
C -0.770 -0.691 -0.140
C 2.746 0.034 -2.404
H -1.983 0.022 3.680
C 2.843 0.038 -1.022
H -0.524 -0.656 -2.782
H -3.291 -1.234 3.535
O 3.836 0.273 -4.419
H -3.209 1.503 2.079
C 0.465 -0.431 -0.889
H 0.172 0.536 2.547
H 1.777 -0.233 0.804
H 0.264 1.482 1.061

Bonds of each atom but hydrogen, with their lengths:
N1: O16 1.224, C18 1.465, O23 1.222
C2: C3 1.510, H8 1.082, C9 1.512, C12 1.482
C3: C2 1.510, C9 1.498, H19 1.079, H22 1.079
C4: H11 1.089, C12 1.502, H26 1.091, H28 1.087
C6: C20 1.387, C25 1.401, H27 1.079
C9: C2 1.512, C3 1.498, H15 1.079, H24 1.078
C12: C2 1.482, C4 1.502, C17 1.346
C13: C14 1.386, H21 1.081, C25 1.402
C14: H5 1.077, C13 1.386, C18 1.387
O16: N1 1.224
C17: H10 1.085, C12 1.346, C25 1.468
C18: N1 1.465, C14 1.387, C20 1.385
C20: C6 1.387, H7 1.079, C18 1.385
O23: N1 1.222
C25: C6 1.401, C13 1.402, C17 1.468

Double bonds: N1=O16, C12=C17
Aromatic bonds: C6:C20, C6:C25, C13:C14, C13:C25, C14:C18, C18:C20

SMILES: C/C(=C\c1ccc([N+](=O)[O-])cc1)C1CC1

Atoms in the order of the SMILES: C4, C12, C17, C25, C13, C14, C18, N1, O16, O23, C20, C6, C2, C3, C9

20
C7H11NO
H -0.777 -1.552 1.186
O -2.759 -1.701 -0.304
C 1.000 -0.573 -0.551
N 0.128 0.186 0.359
H 2.466 0.916 -1.168
C -2.112 -0.680 -0.224
H 3.187 -0.578 -0.573
H -1.502 0.682 -1.753
C 2.363 0.117 -0.429
H 1.072 -1.610 -0.194
C -1.026 -0.544 0.832
H -3.251 0.330 -1.711
H 0.567 1.122 2.239
H 3.093 1.135 1.509
C 2.276 0.694 0.963
H -1.469 0.008 1.665
C -2.364 0.509 -1.111
H -2.484 1.408 -0.507
H 0.601 -0.583 -1.564
C 0.993 0.712 1.335

Bonds of each atom but hydrogen, with their lengths:
O2: C6 1.211
C3: N4 1.471, C9 1.533, H10 1.099, H19 1.089
N4: C3 1.471, C11 1.445, C20 1.406
C6: O2 1.211, C11 1.521, C17 1.505
C9: C3 1.533, H5 1.093, H7 1.088, C15 1.509
C11: H1 1.097, N4 1.445, C6 1.521, H16 1.093
C15: C9 1.509, H14 1.077, C20 1.336
C17: C6 1.505, H8 1.089, H12 1.086, H18 1.090
C20: N4 1.406, H13 1.080, C15 1.336

Double bonds: O2=C6, C15=C20

SMILES: CC(=O)CN1C=CCC1

Atoms in the order of the SMILES: C17, C6, O2, C11, N4, C20, C15, C9, C3

19
C6H9NO3
H -4.521 -0.494 -0.883
H 4.794 -1.875 -0.576
H 1.616 0.989 1.059
H 2.669 0.784 -1.341
H -4.610 1.067 -0.027
C 2.204 -0.043 -0.795
C -0.109 0.318 0.065
C 1.215 0.470 0.196
N -2.311 0.787 1.037
H -4.517 -0.450 0.899
O 3.578 -0.827 1.031
O 4.083 -1.440 -1.063
H 1.734 -0.678 -1.544
O -2.779 0.101 -0.082
H -0.629 1.384 1.908
C 3.334 -0.799 -0.145
C -1.029 0.857 1.050
H -0.528 -0.209 -0.780
C -4.196 0.061 -0.008

Bonds of each atom but hydrogen, with their lengths:
C6: H4 1.095, C8 1.491, H13 1.089, C16 1.507
C7: C8 1.339, C17 1.452, H18 1.080
C8: H3 1.084, C6 1.491, C7 1.339
N9: O14 1.393, C17 1.284
O11: C16 1.201
O12: H2 0.965, C16 1.347
O14: N9 1.393, C19 1.419
C16: C6 1.507, O11 1.201, O12 1.347
C17: C7 1.452, N9 1.284, H15 1.083
C19: H1 1.086, H5 1.088, H10 1.089, O14 1.419

Double bonds: C7=C8, N9=C17, O11=C16

SMILES: CO/N=C\C=C\CC(=O)O

Atoms in the order of the SMILES: C19, O14, N9, C17, C7, C8, C6, C16, O11, O12

25
C10H10BNO3
H 1.548 -1.320 1.498
O 2.019 2.495 0.578
H 2.127 -1.149 -0.862
H 0.647 3.246 -0.484
C -0.468 -1.492 2.180
C 0.158 -0.903 -0.086
C 0.505 -1.239 1.223
H 2.828 0.669 0.609
C 1.221 -0.593 -1.108
H 0.894 -0.924 -2.093
H -1.476 -0.579 -1.436
C 1.544 0.913 -1.186
H -0.191 -1.755 3.191
C 2.167 1.391 0.098
O 0.061 3.043 -1.228
C -2.179 -1.082 0.522
O -0.368 1.329 -2.775
H 2.351 1.020 -1.926
N -3.643 -1.895 3.604
C -1.196 -0.831 -0.424
C -1.815 -1.412 1.830
C -2.827 -1.678 2.811
H -3.225 -1.031 0.256
B 0.352 1.822 -1.727
H -1.031 1.960 -3.067

Bonds of each atom but hydrogen, with their lengths:
O2: C14 1.213
C5: C7 1.388, H13 1.081, C21 1.394
C6: C7 1.395, C9 1.507, C20 1.397
C7: H1 1.082, C5 1.388, C6 1.395
C9: H3 1.091, C6 1.507, H10 1.089, C12 1.542
C12: C9 1.542, C14 1.505, H18 1.100, B24 1.594
C14: O2 1.213, H8 1.104, C12 1.505
O15: H4 0.969, B24 1.351
C16: C20 1.387, C21 1.397, H23 1.080
O17: B24 1.364, H25 0.961
N19: C22 1.158
C20: C6 1.397, H11 1.080, C16 1.387
C21: C5 1.394, C16 1.397, C22 1.434
C22: N19 1.158, C21 1.434
B24: C12 1.594, O15 1.351, O17 1.364

Double bond: O2=C14
Triple bond: N19#C22
Aromatic bonds: C5:C7, C5:C21, C6:C7, C6:C20, C16:C20, C16:C21

SMILES: N#Cc1ccc(C[C@H](C=O)B(O)O)cc1

Atoms in the order of the SMILES: N19, C22, C21, C5, C7, C6, C9, C12, C14, O2, B24, O17, O15, C20, C16

32
C12H17NO2
H 2.620 -1.065 2.296
O 1.023 -0.902 1.096
H 0.473 -0.466 -4.285
H 1.648 -3.312 3.291
C -1.218 0.810 -3.941
H -0.900 -0.538 1.759
H 1.680 0.417 2.556
C 0.864 -1.329 3.489
H 0.534 0.452 4.564
C 0.588 0.497 -2.369
C -1.217 1.966 -1.820
C 1.613 -0.657 2.373
H 1.633 1.258 -0.097
H 0.130 -3.055 2.459
C -1.818 1.692 -3.038
O -0.146 1.116 0.959
H -1.699 2.645 -1.128
H 1.523 0.019 -2.107
H -0.114 -1.096 5.344
H 0.650 2.722 0.070
H -2.756 2.166 -3.298
H -1.531 -0.297 -5.613
C -0.225 -0.281 0.941
C -0.003 1.375 -1.466
C -0.006 0.217 -3.595
H -2.793 0.709 -5.217
C 0.401 -0.621 4.520
C 0.616 1.653 -0.127
C 0.682 -2.811 3.367
H -0.609 -0.646 -0.012
N -1.795 0.578 -5.192
H 0.146 -3.214 4.223

Bonds of each atom but hydrogen, with their lengths:
O2: C12 1.428, C23 1.403
C5: C15 1.398, C25 1.393, N31 1.397
C8: C12 1.503, C27 1.334, C29 1.498
C10: H18 1.082, C24 1.391, C25 1.391
C11: C15 1.386, H17 1.083, C24 1.396
C12: H1 1.089, O2 1.428, H7 1.092, C8 1.503
C15: C5 1.398, C11 1.386, H21 1.083
O16: C23 1.399, C28 1.431
C23: O2 1.403, H6 1.091, O16 1.399, H30 1.090
C24: C10 1.391, C11 1.396, C28 1.501
C25: H3 1.083, C5 1.393, C10 1.391
C27: C8 1.334, H9 1.082, H19 1.082
C28: H13 1.091, O16 1.431, H20 1.088, C24 1.501
C29: H4 1.091, C8 1.498, H14 1.090, H32 1.087
N31: C5 1.397, H22 1.006, H26 1.007

Double bond: C8=C27
Aromatic bonds: C5:C15, C5:C25, C10:C24, C10:C25, C11:C15, C11:C24

SMILES: C=C(C)COCOCc1ccc(N)cc1

Atoms in the order of the SMILES: C27, C8, C29, C12, O2, C23, O16, C28, C24, C10, C25, C5, N31, C15, C11